Electron affinities of radicals (computed, gas phase, 298.15 K, from a machine-learned potential, ±2 kJ/mol):

radical: anion; electron affinity (kJ/mol)
[NH]C(=O)CSCBr: [NH-]C(=O)CSCBr; 326.5
NC(=O)[CH]SCBr: NC(=O)[CH-]SCBr; 214.9
CSc1ccccc1[O]: CSc1ccccc1[O-]; 229.0
C[N]c1nc(NCNC(C)=O)c(N)nc1Nc1cnccn1: C[N-]c1nc(NCNC(C)=O)c(N)nc1Nc1cnccn1; 208.9
CNc1nc([N]CNC(C)=O)c(N)nc1Nc1cnccn1: CNc1nc([N-]CNC(C)=O)c(N)nc1Nc1cnccn1; 227.3
[CH2]C(=O)NCNc1nc(NC)c(Nc2cnccn2)nc1N: [CH2-]C(=O)NCNc1nc(NC)c(Nc2cnccn2)nc1N; 194.2
CNc1nc(NCNC(C)=O)c([NH])nc1Nc1cnccn1: CNc1nc(NCNC(C)=O)c([NH-])nc1Nc1cnccn1; 211.8
CNc1nc(NCNC(C)=O)c(N)nc1[N]c1cnccn1: CNc1nc(NCNC(C)=O)c(N)nc1[N-]c1cnccn1; 225.0
COC=N[O]: COC=N[O-]; 153.7
N#C[CH]C(=N)OCC=O: N#C[CH-]C(=N)OCC=O; 268.4
N#CCC(=N)O[CH]C=O: N#CCC(=N)O[CH-]C=O; 245.9